# Computed geometry and vibrations of CO[C@H]1C[C@@H](NC(=O)c2ccccc2)S[C@]2(S(N)(=O)=O)CCN[C@H]12, C15H21N3O4S2 (gas phase, Å, at the energy minimum)

45
CO[C@H]1C[C@@H](NC(=O)c2ccccc2)S[C@]2(S(N)(=O)=O)CCN[C@H]12
C -0.5989 -4.8621 -0.5840
O -1.3119 -3.7749 -0.0338
C -0.4734 -2.7059 0.3660
C -0.1056 -1.8139 -0.8100
C 1.0022 -0.8130 -0.4849
N 0.9006 0.3395 -1.3295
C 1.9901 1.1360 -1.5321
O 3.1164 0.7790 -1.2249
C 1.7279 2.4623 -2.1719
C 2.8130 3.1108 -2.7608
C 2.6448 4.3501 -3.3618
C 1.3928 4.9586 -3.3648
C 0.3117 4.3247 -2.7635
C 0.4747 3.0773 -2.1702
S 1.0826 -0.3854 1.3131
C -0.6196 -0.6122 1.8723
S -1.6500 0.7848 1.3441
N -0.8954 2.1460 1.8291
O -1.6498 0.8142 -0.0888
O -2.8834 0.7192 2.0602
C -0.6449 -0.6940 3.4176
C -1.6858 -1.7684 3.6987
N -1.4126 -2.7181 2.6267
C -1.2773 -1.9399 1.3997
H -1.3267 -5.6351 -0.8128
H 0.1301 -5.2509 0.1318
H -0.0785 -4.5858 -1.5045
H 0.4241 -3.1053 0.8514
H -1.0010 -1.2797 -1.1266
H 0.2295 -2.4189 -1.6523
H 1.9860 -1.2476 -0.6453
H -0.0204 0.7387 -1.4049
H 3.7775 2.6250 -2.7324
H 3.4879 4.8432 -3.8245
H 1.2614 5.9258 -3.8290
H -0.6588 4.7998 -2.7515
H -0.3798 2.6152 -1.6924
H 0.0564 2.2126 1.4911
H -0.9804 2.3136 2.8205
H 0.3339 -1.0241 3.7619
H -0.8788 0.2589 3.8873
H -2.6898 -1.3356 3.6532
H -1.5401 -2.2356 4.6706
H -2.1325 -3.4191 2.5223
H -2.2481 -1.7096 0.9396

Vibrational wavenumbers, cm⁻¹: 21, 29, 38, 54, 65, 79, 93, 123, 126, 153, 159, 176, 187, 207, 216, 247, 257, 262, 277, 288, 317, 330, 348, 375, 391, 406, 410, 433, 461, 474, 492, 501, 529, 538, 569, 572, 590, 599, 624, 645, 654, 695, 706, 721, 730, 776, 815, 864, 868, 874, 895, 913, 917, 951, 970, 992, 998, 1010, 1013, 1017, 1036, 1049, 1053, 1087, 1096, 1101, 1103, 1113, 1130, 1150, 1156, 1167, 1172, 1175, 1186, 1189, 1208, 1214, 1228, 1244, 1251, 1289, 1304, 1310, 1316, 1329, 1337, 1346, 1360, 1367, 1385, 1394, 1410, 1415, 1439, 1480, 1482, 1482, 1494, 1505, 1517, 1522, 1528, 1557, 1596, 1629, 1652, 1729, 2980, 3006, 3018, 3018, 3062, 3068, 3073, 3105, 3105, 3122, 3130, 3142, 3171, 3185, 3196, 3207, 3213, 3520, 3559, 3617, 3642
Zero-point energy: 9.947 eV
Entropy at 298.15 K (vibrations below 60 cm^-1 counted as 60): 656.4 J/(mol K)
Rotational constants (GHz): 0.378, 0.136, 0.116